**Calculated geometry (isolated molecules, Å, at the energy minimum)**

18
C6H8O3S
H -0.61 3.42 -0.93
S 0.32 -2.73 0.86
H -1.21 -1.29 1.98
O 0.19 1.64 -1.63
H -1.61 -1.45 0.24
C 1.12 -1.21 0.52
C -0.79 2.68 -1.70
C 0.21 0.97 -0.47
H -0.68 3.12 -2.69
H 1.73 -0.25 -1.44
H 2.82 0.03 1.42
H -1.97 -2.79 1.37
C 1.26 -0.08 -0.48
O -0.54 1.20 0.45
H -1.79 2.27 -1.57
O 0.81 -3.23 2.15
C 2.03 -0.34 0.79
C -1.29 -1.98 1.14

Structure: COC(=O)[C@H]1C=C1[S@](C)=O

18
C6H8O3S
H 1.88 -0.89 -0.20
O 2.81 1.19 -1.76
H -0.91 1.25 -1.56
O -1.92 -0.78 -0.62
C 2.51 -0.26 0.42
H -3.08 -2.42 -0.78
C -2.45 -1.97 -0.02
H -0.61 3.12 0.87
C -1.07 -0.10 0.15
H -1.64 -2.64 0.25
O -0.76 -0.43 1.27
H -3.02 -1.72 0.86
C -0.56 1.12 -0.55
C 0.80 1.63 -0.14
H 3.54 -0.61 0.41
S 2.54 1.38 -0.33
H 2.12 -0.19 1.43
C -0.20 2.32 0.30

Structure: COC(=O)[C@H]1C=C1[S@@](C)=O

23
C11H9ClO2
C -3.24 -0.64 1.74
H -2.85 -2.54 2.65
C 2.07 0.68 -0.86
C -1.31 -1.97 1.26
C -2.50 -1.79 1.95
C 2.96 2.77 -1.40
H 0.97 -0.40 -2.40
C 0.36 -1.17 -0.37
H -0.72 -2.86 1.41
C 1.26 -0.46 -1.36
H -1.28 0.91 -0.53
Cl -4.72 -0.42 2.61
C -1.63 0.16 0.16
H 2.97 3.44 -2.25
O 2.20 1.63 -1.81
H 2.12 -2.63 -0.61
C 1.44 -1.80 -0.70
H 3.97 2.48 -1.13
O 2.54 0.78 0.25
H -3.41 1.23 0.72
H 2.49 3.25 -0.54
C -0.87 -1.00 0.35
C -2.82 0.34 0.86

Structure: COC(=O)[C@H]1C=C1c1ccc(Cl)cc1